Enthalpies of isomers (computed, gas phase, 298.15 K):

C12H14O2 (±3 kJ/mol)

isomer                  enthalpy above the lowest of these (kJ/mol)
COCC(=O)/C=C/Cc1ccccc1  104.4
COC/C=C/C(=O)Cc1ccccc1  99.6
O=C(/C=C/CO)CCc1ccccc1  54.5
O=C(/C=C/CCO)Cc1ccccc1  53.1
O=C(/C=C/CCc1ccccc1)CO  45.9
CCCC(=O)C(=O)Cc1ccccc1  0.0

C8H9NO4S (±3 kJ/mol)

isomer                       enthalpy above the lowest of these (kJ/mol)
O=CCNS(=O)(=O)c1cccc(O)c1    101.2
COC(=O)c1cccnc1S(C)(=O)=O    88.5
O=Cc1cccc(S(=O)(=O)NCO)c1    87.6
CSc1cc(C(N)=O)oc1OC(C)=O     24.9
COC(=O)c1oc(SC)cc1C(N)=O     20.9
CS(=O)(=O)c1cccnc1CC(=O)O    16.7
COS(=O)(=O)c1cccc(C(N)=O)c1  16.3
CS(=O)(=O)Oc1ccc(C(N)=O)cc1  0.0

C13H12N2O (±1.1 kJ/mol)

isomer                           enthalpy above the lowest of these (kJ/mol)
N#Cc1ccc(/C=C(\C(N)=O)C2CC2)cc1  9.0
N#Cc1ccc(/C=C(/C(N)=O)C2CC2)cc1  0.0

C16H16ClNO2S (±1.3 kJ/mol)

isomer                                          enthalpy above the lowest of these (kJ/mol)
C[C@@]12CC[C@@]1(O)CO[C@]2(Cl)Sc1cccc2ccncc12   146.8
C[C@@]12CC[C@@]1(O)CO[C@@]2(Cl)Sc1cccc2ccncc12  146.4
C[C@@]12CC[C@]1(O)CO[C@@]2(Cl)Sc1cccc2ccncc12   7.0
C[C@@]12CC[C@]1(O)CO[C@]2(Cl)Sc1cccc2ccncc12    0.0